# Conformers (computed, gas phase, atoms numbered as in the SMILES, hydrogens last, ±0.004 eV)

## CC(=O)c1cc(C(C)(C)C)ncn1

conformer: shape, energy above the lowest (eV)
1: C1-C2-C4-C5 180°; C5-C6-C7-C8 0°, 0.000
2: C1-C2-C4-C5 -4°; C5-C6-C7-C8 0°, 0.245
3: C1-C2-C4-C5 0°; C5-C6-C7-C8 -180°, 0.279

## CC(=O)c1cc(C(C)C)nc(N)n1

1: C1-C2-C4-C5 178°; C5-C6-C7-C8 -117°; N10-C11-N12-H25 17°, 0.000
2: C1-C2-C4-C5 -178°; C5-C6-C7-C8 -63°; N10-C11-N12-H25 -17°, 0.026
3: C1-C2-C4-C5 14°; C5-C6-C7-C8 121°; N10-C11-N12-H25 17°, 0.208
4: C1-C2-C4-C5 -13°; C5-C6-C7-C8 -66°; N10-C11-N12-H25 -166°, 0.235